# Tautomers, calculated (gas phase, 298.15 K, machine-learned potential, ±1.7 kJ/mol)

| tautomer A | tautomer B | ΔH (A to B) (kJ/mol) | ΔG (A to B) (kJ/mol) |
| --- | --- | --- | --- |
| Clc1ccn[nH]1 | Clc1cc[nH]n1 | -6 | -6 |
| CP(C)c1cnn[nH]1 | CP(C)c1cn[nH]n1 | -11 | -11 |
| CP(C)c1cnn[nH]1 | CP(C)c1c[nH]nn1 | -1 | -1 |
| C#CCC=CC(=O)CC | C#CC=CCC(O)=CC | 37 | 38 |
| C#CCC=CC(=O)CC | C#CC=CCC(=O)CC | -5 | -4 |
| C#CCC=CC(=O)CC | C#CC=CC=C(O)CC | 19 | 21 |
| C#CCC=CC(=O)CC | C#CCC=CC(O)=CC | 38 | 37 |